**Tautomers, computed (gas phase, 298.15 K, ±0.02 eV)**

tautomer A: tautomer B, ΔH (A to B) (eV), ΔG (A to B) (eV)
- OC1=C(c2ccc(Cl)cc2)C(Cl)N1: O=C1NC(Cl)C1c1ccc(Cl)cc1, -1.108, -1.104
- OC1=NC(Cl)C1c1ccc(Cl)cc1: O=C1NC(Cl)C1c1ccc(Cl)cc1, -0.676, -0.686
- OCC1=CCC(=S)C=C1: OCc1ccc(S)cc1, -1.040, -1.057
- OC(=NCC(F)(F)F)OCS: O=C(NCC(F)(F)F)OCS, -0.757, -0.769